**Conformers, calculated (isolated molecules, atoms numbered as in the SMILES, hydrogens last, machine-learned potential, ±0.4 kJ/mol)**

O=C(CF)C[C@H]1CO1

conformer: shape, ΔE (kJ/mol)
- 1: O1-C2-C3-F4 -177°; O1-C2-C5-C6 0°; C2-C5-C6-C7 98°, 0.00
- 2: O1-C2-C3-F4 171°; O1-C2-C5-C6 90°; C2-C5-C6-C7 -42°, 0.04
- 3: O1-C2-C3-F4 -173°; O1-C2-C5-C6 -10°; C2-C5-C6-C7 -153°, 0.57
- 4: O1-C2-C3-F4 155°; O1-C2-C5-C6 127°; C2-C5-C6-C7 -125°, 2.98
- 5: O1-C2-C3-F4 180°; O1-C2-C5-C6 -106°; C2-C5-C6-C7 87°, 3.52

O=C(CF)CCCl

- 1: O1-C2-C3-F4 180°; O1-C2-C5-C6 0°; C2-C5-C6-Cl7 -180°, 0.00
- 2: O1-C2-C3-F4 170°; O1-C2-C5-C6 15°; C2-C5-C6-Cl7 74°, 1.45
- 3: O1-C2-C3-F4 158°; O1-C2-C5-C6 124°; C2-C5-C6-Cl7 -56°, 4.23
- 4: O1-C2-C3-F4 177°; O1-C2-C5-C6 -101°; C2-C5-C6-Cl7 180°, 7.26
- 5: O1-C2-C3-F4 0°; O1-C2-C5-C6 0°; C2-C5-C6-Cl7 -180°, 8.54